Effects of one substituent, computed (isolated molecules, 298.15 K, ±0.5 kcal/mol)

**Bond dissociation enthalpy**

substituent: molecule | product | bond dissociation enthalpy (kcal/mol)
- H: CC(O)CN[N+](=O)[O-] | CC([O])CN[N+](=O)[O-] + [H] | 106.8
- isopropyl: CC(C)CC(O)CN[N+](=O)[O-] | CC(C)CC([O])CN[N+](=O)[O-] + [H] | 107.2
- acetamido: CC(=O)NCC(O)CN[N+](=O)[O-] | CC(=O)NCC([O])CN[N+](=O)[O-] + [H] | 107.8
- ethynyl: C#CCC(O)CN[N+](=O)[O-] | C#CCC([O])CN[N+](=O)[O-] + [H] | 108.2
- fluoro: O=[N+]([O-])NCC(O)CF | [O]C(CF)CN[N+](=O)[O-] + [H] | 109.6
- methylsulfonyl: CS(=O)(=O)CC(O)CN[N+](=O)[O-] | CS(=O)(=O)CC([O])CN[N+](=O)[O-] + [H] | 109.8
- carbamoyl: NC(=O)CC(O)CN[N+](=O)[O-] | NC(=O)CC([O])CN[N+](=O)[O-] + [H] | 111.4

**Proton affinity**

substituent: molecule | product | proton affinity (kcal/mol)
- bromo: Brc1nccc(-c2ccncc2)n1 | Brc1nccc(-c2ccncc2)[nH+]1 | 210.4
- difluoromethyl: FC(F)c1nccc(-c2ccncc2)n1 | FC(F)c1nccc(-c2ccncc2)[nH+]1 | 210.5
- cyanomethyl: N#CCc1nccc(-c2ccncc2)n1 | N#CCc1nccc(-c2ccncc2)[nH+]1 | 213.0
- H: c1cc(-c2ccncn2)ccn1 | c1cc(-c2ccnc[nH+]2)ccn1 | 213.5
- hydroxy: Oc1nccc(-c2ccncc2)n1 | Oc1nccc(-c2ccncc2)[nH+]1 | 215.5
- isopropenyl: C=C(C)c1nccc(-c2ccncc2)n1 | C=C(C)c1nccc(-c2ccncc2)[nH+]1 | 220.5
- allyl: C=CCc1nccc(-c2ccncc2)n1 | C=CCc1nccc(-c2ccncc2)[nH+]1 | 221.9